Distorted molecules, calculated positions (Å) and forces (kJ/mol/Å, ±0.9). Atoms in the order of the SMILES, hydrogens last

## C=CC[C@@H](C=O)/C=C\[S@](C)=O

Energy above the relaxed shape: 87.0 kJ/mol

atom,x (Å),y (Å),z (Å),Fx (kJ/mol/Å),Fy (kJ/mol/Å),Fz (kJ/mol/Å)
C1,3.420,-1.308,0.071,4.6,0.3,-2.9
C2,2.266,-1.442,0.720,-3.1,-2.4,2.2
C3,1.582,-0.342,1.468,-2.6,-0.9,0.7
C4,0.185,-0.065,0.920,-1.2,-1.2,-0.8
C5,-0.529,1.007,1.730,1.3,-3.1,-2.6
O6,-0.002,1.655,2.599,-1.0,1.0,1.5
C7,0.245,0.401,-0.511,5.0,3.3,-7.6
C8,-0.686,0.311,-1.466,64.1,-48.7,24.4
S9,-2.237,-0.535,-1.350,87.3,-0.4,11.7
C10,-3.037,0.937,-1.857,-593.2,-314.8,33.4
O11,-2.557,-0.793,0.075,-9.9,12.6,-23.4
H12,3.872,-2.137,-0.456,-1.1,1.3,0.6
H13,3.950,-0.363,0.059,-0.9,-1.2,0.3
H14,1.764,-2.405,0.711,0.6,1.5,0.3
H15,1.487,-0.605,2.524,0.8,0.5,-1.1
H16,2.178,0.571,1.426,0.8,0.5,-0.1
H17,-0.451,-0.951,0.984,1.6,0.8,0.6
H18,-1.586,1.152,1.453,1.3,1.2,1.1
H19,1.164,0.910,-0.783,-2.0,6.7,3.5
H20,-0.491,0.693,-2.462,-1.9,-1.3,0.9
H21,-3.104,1.672,-1.138,61.1,170.4,131.6
H22,-4.274,0.524,-1.854,306.0,104.7,0.3
H23,-2.954,1.180,-2.859,82.4,69.2,-174.6

## C[Si](C)(C)CSC(=O)CCN

Energy above the relaxed shape: 1143.4 kJ/mol

atom,x (Å),y (Å),z (Å),Fx (kJ/mol/Å),Fy (kJ/mol/Å),Fz (kJ/mol/Å)
C1,-2.075,1.269,1.641,-558.2,1971.2,-1601.2
Si2,-1.294,1.513,-0.139,-7.0,-614.2,306.3
C3,-1.618,-0.403,-1.030,39.7,692.2,-115.4
C4,-2.096,2.724,-1.048,-144.1,647.7,-218.6
C5,0.498,1.806,0.048,95.3,234.7,373.1
S6,1.480,0.594,1.154,-155.9,45.2,-158.2
C7,1.899,-0.567,-0.208,134.9,184.9,175.3
O8,1.870,-0.250,-1.350,-85.5,-13.1,-123.3
C9,2.775,-1.652,0.329,-703.1,-187.6,-76.7
C10,2.037,-2.948,0.106,-75.2,107.5,-956.4
N11,0.647,-3.134,0.293,1204.2,1572.4,1445.3
H12,-1.780,0.771,2.181,848.4,-1647.0,1599.5
H13,-3.069,1.362,1.385,-229.4,-60.7,17.5
H14,-1.870,2.323,2.221,-46.4,-179.9,-136.1
H15,-1.038,-0.997,-0.510,235.8,-328.1,223.6
H16,-1.162,0.046,-1.901,1.0,-98.5,-91.5
H17,-2.641,-0.439,-1.059,-221.7,-72.8,-13.4
H18,-1.478,2.960,-2.016,-132.9,-54.9,141.2
H19,-1.837,3.948,-0.389,-105.2,-346.6,-173.6
H20,-3.254,2.655,-1.301,253.4,22.2,62.4
H21,1.151,2.018,-0.728,89.0,-2.4,-185.5
H22,0.550,2.885,0.638,-12.8,-243.5,-90.8
H23,2.779,-1.595,1.297,66.0,115.8,564.6
H24,3.641,-1.511,-0.060,535.1,-0.4,-257.1
H25,2.475,-3.856,0.136,254.6,-238.9,74.7
H26,1.973,-2.786,-1.295,66.8,-89.3,308.1
H27,0.197,-3.635,-0.116,-1101.8,-1325.8,-1015.8
H28,0.727,-3.084,1.325,-245.2,-90.3,-77.7